Conformers, computed (gas phase, atoms numbered as in the SMILES, hydrogens last, ±0.4 kJ/mol)

CC(=O)c1cc2cccc(C#N)c2[nH]1:

conformer: shape | ΔE (kJ/mol)
1: C1-C2-C4-C5 0° | 0.0
2: C1-C2-C4-C5 180° | 14.7

N[C@H](CC(=O)O)C(=O)NCCF:

1: H13-N1-C2-C3 48°; N1-C2-C3-C4 65°; C2-C3-C4-O5 4°; C3-C4-O6-H18 -179°; N1-C2-C7-O8 160° | 0.0
2: H13-N1-C2-C3 -172°; N1-C2-C3-C4 67°; C2-C3-C4-O5 -8°; C3-C4-O6-H18 179°; N1-C2-C7-O8 -166°; hydrogen bond N1-H···O5 2.26 Å | 1.8
3: H13-N1-C2-C3 -152°; N1-C2-C3-C4 152°; C2-C3-C4-O5 -136°; C3-C4-O6-H18 1°; N1-C2-C7-O8 -173°; hydrogen bond O6-H···O8 1.68 Å | 8.4
4: H13-N1-C2-C3 82°; N1-C2-C3-C4 162°; C2-C3-C4-O5 -6°; C3-C4-O6-H18 178°; N1-C2-C7-O8 26°; hydrogen bond N9-H···O5 2.11 Å | 10.7
5: H13-N1-C2-C3 160°; N1-C2-C3-C4 -65°; C2-C3-C4-O5 -136°; C3-C4-O6-H18 -6°; N1-C2-C7-O8 -38°; hydrogen bond O6-H···N1 1.81 Å | 10.9

C#C[C@H](Cl)Cc1ccc(Cl)cc1:

1: C2-C3-C5-C6 -65°; C3-C5-C6-C7 -84° | 0.0
2: C2-C3-C5-C6 -173°; C3-C5-C6-C7 -97° | 1.1
3: C2-C3-C5-C6 59°; C3-C5-C6-C7 -88° | 1.9
4: C2-C3-C5-C6 63°; C3-C5-C6-C7 174° | 11.8

CS(=O)(=O)c1ccc(NC(=O)[C@H]2CCOC[C@H]2C(F)(F)F)nn1:

1: C1-S2-C5-C6 -139°; C7-C8-N9-C10 0°; C8-N9-C10-O11 2°; N9-C10-C12-C13 -15°; C16-C17-C18-F19 -174°; C10 on C12 equatorial; C18 on C17 axial | 0.0
2: C1-S2-C5-C6 -141°; C7-C8-N9-C10 -2°; C8-N9-C10-O11 5°; N9-C10-C12-C13 -17°; C16-C17-C18-F19 -173°; C10 on C12 equatorial; C18 on C17 axial | 0.1
3: C1-S2-C5-C6 139°; C7-C8-N9-C10 2°; C8-N9-C10-O11 1°; N9-C10-C12-C13 -55°; C16-C17-C18-F19 -176°; hydrogen bond N9-H···O15 1.91 Å | 8.9
4: C1-S2-C5-C6 -139°; C7-C8-N9-C10 3°; C8-N9-C10-O11 -8°; N9-C10-C12-C13 157°; C16-C17-C18-F19 -172° | 16.7
5: C1-S2-C5-C6 -141°; C7-C8-N9-C10 0°; C8-N9-C10-O11 4°; N9-C10-C12-C13 -27°; C16-C17-C18-F19 -51° | 17.7

CC(C)[C@H]1CN[C@H]2CC[C@H]21:

1: C1-C2-C4-C5 -174° | 0.0
2: C1-C2-C4-C5 -174° | 1.3
3: C1-C2-C4-C5 -61° | 15.4
4: C1-C2-C4-C5 58° | 16.5
5: C1-C2-C4-C5 94° | 16.9

CC(C)[C@H]1CN[C@H]2CC[C@@H]21:

1: C1-C2-C4-C5 62° | 0.0
2: C1-C2-C4-C5 -174° | 4.5
3: C1-C2-C4-C5 168° | 5.8
4: C1-C2-C4-C5 169° | 9.5
5: C1-C2-C4-C5 60° | 12.1